# Computed reaction energies (gas phase, 298.15 K, machine-learned potential, ±0.03 eV)

| reaction | type | heat of reaction (eV) |
| --- | --- | --- |
| C#Cc1c[nH]c(O)n1 + chlorine, ClCl ⇌ C#Cc1nc(O)[nH]c1Cl + hydrogen chloride, Cl | chlorination of the aromatic ring | -1.105 |
| C#Cc1c[nH]c(S)n1 + nitric acid, O[N+](=O)[O-] ⇌ C#Cc1nc(S)[nH]c1[N+](=O)[O-] + water, O | nitration of the aromatic ring with nitric acid | -1.131 |
| C#Cc1c[nH]c(SC)n1 + chlorine, ClCl ⇌ C#Cc1nc(SC)[nH]c1Cl + hydrogen chloride, Cl | chlorination of the aromatic ring | -1.115 |
| C#Cc1nc(-c2ccccc2)c[nH]1 + methane, C ⇌ acetylene, C#C + Cc1nc(-c2ccccc2)c[nH]1 | exchange of groups with methane | 0.199 |
| C#Cc1nc(C#N)c[nH]1 + methane, C ⇌ acetylene, C#C + Cc1nc(C#N)c[nH]1 | exchange of groups with methane | 0.134 |
| C#Cc1nc(C(=O)O)c[nH]1 + methylamine, CN ⇌ C#Cc1nc(C(=O)NC)c[nH]1 + water, O | condensation of the acid with methylamine | -0.426 |